**Computed geometry (isolated molecules, Å, at the energy minimum)**

33
C14H18O
H -2.468 -0.792 0.110
C 0.459 -0.567 1.829
H -1.406 2.230 2.276
C -0.280 -0.956 -1.511
H 0.404 -1.639 1.972
H -3.075 -1.112 -1.492
C -2.653 -0.330 -0.860
C 1.654 1.375 1.089
O -0.493 -2.088 -1.124
H 0.626 3.248 1.290
C -0.621 0.231 2.186
H 1.592 -2.365 -0.169
C 2.459 -1.740 -0.360
H 3.648 -0.259 0.687
C -1.329 0.129 -1.441
C 2.224 -0.874 -1.557
C -0.567 1.608 1.994
H -1.460 0.541 -2.447
H 2.540 1.825 0.660
H -0.904 0.941 -0.841
H 0.997 0.211 -2.858
C -3.632 0.825 -0.715
C 2.772 -0.882 0.880
H 3.309 -2.397 -0.552
H -3.836 1.293 -1.679
H -4.582 0.489 -0.301
H -3.229 1.592 -0.052
C 1.035 -0.520 -2.059
H 3.028 -1.549 1.705
H 3.106 -0.420 -1.998
H -1.505 -0.222 2.614
C 1.615 -0.005 1.281
C 0.574 2.179 1.443

Structure: CCCC(=O)/C=C\CCc1ccccc1

29
C12H14BrClO
Br -4.480 0.061 0.483
H 4.190 -0.848 -1.355
C 3.617 1.191 -0.958
H 1.004 2.096 0.992
H -2.537 -1.116 -1.594
C 0.411 -0.513 1.377
H -1.899 -1.635 2.312
Cl 2.370 -2.460 0.027
H -1.057 1.153 -0.204
H 0.761 -1.359 1.971
C 2.473 -0.729 -0.087
C 1.549 0.070 0.588
H -3.560 0.917 -1.758
H 0.042 0.243 2.074
C 2.716 2.015 -0.293
H -1.085 -0.323 -2.208
O -2.714 0.860 -2.210
C -1.534 0.173 -0.188
C 1.700 1.453 0.468
H -0.366 -1.727 -0.224
H -2.469 0.706 1.733
C -2.007 -1.391 1.257
C -0.731 -0.979 0.480
H 2.805 3.089 -0.366
H -2.551 -2.187 0.754
C -1.975 -0.175 -1.595
H 4.412 1.616 -1.553
C 3.498 -0.189 -0.853
C -2.583 -0.012 0.929

Structure: OC[C@@H]1[C@@H](Cc2ccccc2Cl)C[C@@H]1Br

29
C12H14BrClO
H 0.415 -0.825 3.974
H 2.319 0.768 3.909
H -0.615 1.492 0.922
O -0.403 2.532 -0.863
H -1.041 -0.947 -3.515
H 3.423 1.265 1.743
H -0.190 -2.313 -0.364
C 0.456 -1.184 1.861
C 1.053 -0.913 0.628
H 1.276 -1.915 -1.257
C 0.900 -0.593 3.037
Br -4.097 0.133 -1.977
C 2.589 0.582 1.794
C 1.966 0.298 3.003
H 0.393 0.266 -1.874
Cl 2.944 0.362 -0.857
C -2.169 0.312 -2.026
C 2.129 -0.023 0.631
H -1.960 1.205 -2.608
H -1.926 -0.348 0.015
C 0.483 -1.498 -0.634
C -1.137 1.650 -0.025
C -0.293 -0.449 -1.419
C -1.423 0.321 -0.690
H -2.079 2.154 0.191
H -0.377 -1.875 1.889
H -1.817 -1.826 -2.171
C -1.337 -0.894 -2.470
H 0.519 2.263 -0.847

Structure: OC[C@@H]1[C@@H](Cc2ccccc2Cl)C[C@H]1Br

29
C12H14BrClO
C -0.721 -1.134 1.050
C -0.523 0.609 2.348
C -1.617 1.643 2.149
H 0.131 0.975 3.141
Cl 3.301 0.807 -0.398
H -1.100 -0.191 -2.181
C -0.978 -0.851 2.531
H 0.821 1.896 0.042
H -1.607 -0.949 0.448
C 2.707 -0.612 -2.598
C 0.471 -1.040 -3.369
C -0.031 -0.315 -2.296
H -1.162 2.580 1.828
H -0.784 1.320 -0.413
C 2.184 0.103 -1.529
H 2.247 -1.748 -4.353
C 0.201 0.112 1.061
H 1.219 -0.185 1.316
C 1.845 -1.189 -3.521
H 3.778 -0.711 -2.698
C 0.810 0.273 -1.348
H -3.167 0.656 1.544
C 0.230 1.005 -0.172
O -2.577 1.310 1.159
H -2.107 1.825 3.109
H -0.290 -2.100 0.801
H -0.313 -1.405 3.184
Br -2.760 -1.205 3.250
H -0.206 -1.482 -4.085

Structure: OC[C@@H]1[C@H](Cc2ccccc2Cl)C[C@@H]1Br